## Computed bond lengths and angles (gas phase, atoms numbered as in the SMILES, hydrogens last)

### NCC(N)=S

bond	length (Å)
N1-C2	1.461
C2-C3	1.519
C3-N4	1.331
C3=S5	1.646
N1-H6	1.010
N1-H7	1.009
C2-H8	1.090
C2-H9	1.089
N4-H10	1.009
N4-H11	1.004

angle	value (degrees)
N1-C2-C3	112.4
C2-C3-N4	113.9
C2-C3-S5	121.3
N4-C3-S5	124.8

### C[C@@H](O)CP(C)(C)=O

bond	length (Å)
C1-C2	1.513
C2-O3	1.410
C2-C4	1.535
C4-P5	1.807
P5-C6	1.797
P5-C7	1.800
P5=O8	1.485
C1-H9	1.089
C1-H10	1.088
C1-H11	1.090
C2-H12	1.099
O3-H13	0.970
C4-H14	1.093
C4-H15	1.093
C6-H16	1.089
C6-H17	1.088
C6-H18	1.089
C7-H19	1.089
C7-H20	1.089
C7-H21	1.089

angle	value (degrees)
C1-C2-O3	107.4
C1-C2-C4	111.2
O3-C2-C4	110.6
C2-C4-P5	111.0
C4-P5-C6	106.2
C4-P5-C7	105.9
C4-P5-O8	112.0
C6-P5-C7	105.1
C6-P5-O8	114.0
C7-P5-O8	113.1

### O=C[C@@H](Br)Cc1ccncc1

bond	length (Å)
O1=C2	1.204
C2-C3	1.513
C3-Br4	1.959
C3-C5	1.518
C5-C6	1.507
C6:C7	1.393
C7:C8	1.389
C8:N9	1.335
N9:C10	1.335
C10:C11	1.390
C11:C6	1.391
C2-H12	1.101
C3-H13	1.088
C5-H14	1.089
C5-H15	1.089
C7-H16	1.083
C8-H17	1.082
C10-H18	1.082
C11-H19	1.080

angle	value (degrees)
O1-C2-C3	123.2
C2-C3-Br4	103.4
C2-C3-C5	114.5
Br4-C3-C5	111.3
C3-C5-C6	110.4
C5-C6-C7	120.4
C5-C6-C11	122.2
C7-C6-C11	117.3
C6-C7-C8	119.3
C7-C8-N9	123.7
C8-N9-C10	116.6
N9-C10-C11	124.0
C10-C11-C6	119.0

### Fc1cnoc1S

bond	length (Å)
F1-C2	1.329
C2:C3	1.410
C3:N4	1.308
N4:O5	1.402
O5:C6	1.342
C6-S7	1.736
C6:C2	1.356
C3-H8	1.076
S7-H9	1.338

angle	value (degrees)
F1-C2-C3	127.8
F1-C2-C6	126.8
C3-C2-C6	105.3
C2-C3-N4	110.9
C3-N4-O5	105.7
N4-O5-C6	109.3
O5-C6-S7	117.4
O5-C6-C2	108.7
S7-C6-C2	133.9

### COc1ccc(-c2ccnc(C=O)n2)cc1

bond	length (Å)
C1-O2	1.417
O2-C3	1.354
C3:C4	1.397
C4:C5	1.381
C5:C6	1.401
C6-C7	1.473
C7:C8	1.401
C8:C9	1.381
C9:N10	1.337
N10:C11	1.333
C11-C12	1.502
C12=O13	1.204
C11:N14	1.328
C6:C15	1.394
C15:C16	1.390
C16:C3	1.393
N14:C7	1.338
C1-H17	1.091
C1-H18	1.091
C1-H19	1.084
C4-H20	1.080
C5-H21	1.081
C8-H22	1.078
C9-H23	1.082
C12-H24	1.101
C15-H25	1.080
C16-H26	1.079

angle	value (degrees)
C1-O2-C3	117.1
O2-C3-C4	115.7
O2-C3-C16	124.5
C4-C3-C16	119.8
C3-C4-C5	120.1
C4-C5-C6	121.0
C5-C6-C7	122.0
C5-C6-C15	118.4
C7-C6-C15	119.6
C6-C7-C8	123.0
C6-C7-N14	117.1
C8-C7-N14	119.9
C7-C8-C9	117.8
C8-C9-N10	122.5